Relaxed molecules, calculated positions (bohr). Atoms in the order of the SMILES, hydrogens last

CN(C)[C@@H](O)CS(C)(=O)=O:

Bonds of each atom but hydrogen, with their lengths:
C1: N2 2.755, H11 2.057, H12 2.069, H13 2.056
N2: C1 2.755, C3 2.755, C4 2.708
C3: N2 2.755, H14 2.059, H15 2.069, H16 2.057
C4: N2 2.708, O5 2.676, C6 2.889, H17 2.072
O5: C4 2.676, H18 1.825
C6: C4 2.889, S7 3.351, H19 2.058, H20 2.061
S7: C6 3.351, C8 3.338, O9 2.704, O10 2.724
C8: S7 3.338, H21 2.053, H22 2.055, H23 2.052
O9: S7 2.704
O10: S7 2.724

{"atoms": ["C", "N", "C", "C", "O", "C", "S", "C", "O", "O", "H", "H", "H", "H", "H", "H", "H", "H", "H", "H", "H", "H", "H"],
 "positions": [[1.805, -0.58, 4.367], [0.25, 1.056, 2.787], [0.668, 3.696, 3.454], [0.585, 0.654, 0.13], [3.126, 1.075, -0.597], [-0.242, -2.016, -0.602], [-0.732, -2.36, -3.899], [-3.656, -0.853, -4.465], [-1.03, -4.99, -4.45], [1.197, -0.92, -5.175], [1.308, -0.241, 6.334], [3.83, -0.231, 4.122], [1.42, -2.558, 3.958], [-0.511, 4.9, 2.271], [2.642, 4.271, 3.221], [0.123, 3.98, 5.417], [-0.636, 2.032, -0.82], [3.236, 0.765, -2.392], [-1.982, -2.566, 0.35], [1.239, -3.385, -0.176], [-3.548, 1.115, -3.891], [-3.957, -0.987, -6.493], [-5.133, -1.857, -3.454]]}

C=C(C)[C@@H](C=O)CCC#N:

Bonds of each atom but hydrogen, with their lengths:
C1: C2 2.524, H11 2.044, H12 2.043
C2: C1 2.524, C3 2.836, C4 2.861
C3: C2 2.836, H13 2.056, H14 2.062, H15 2.063
C4: C2 2.861, C5 2.862, C7 2.880, H16 2.069
C5: C4 2.862, O6 2.279, H17 2.085
O6: C5 2.279
C7: C4 2.880, C8 2.891, H18 2.056, H19 2.060
C8: C7 2.891, C9 2.767, H20 2.058, H21 2.061
C9: C8 2.767, N10 2.184
N10: C9 2.184

{"atoms": ["C", "C", "C", "C", "C", "O", "C", "C", "C", "N", "H", "H", "H", "H", "H", "H", "H", "H", "H", "H", "H"],
 "positions": [[0.383, -1.192, 3.925], [-0.612, 0.132, 2.021], [-1.373, 2.85, 2.295], [-1.043, -1.082, -0.534], [-3.863, -1.256, -0.993], [-4.952, -0.238, -2.717], [0.286, 0.274, -2.7], [3.142, 0.452, -2.291], [4.279, -2.048, -1.956], [5.093, -4.056, -1.678], [0.947, -3.141, 3.68], [0.671, -0.346, 5.762], [-1.139, 3.481, 4.238], [-0.238, 4.072, 1.083], [-3.341, 3.135, 1.746], [-0.362, -3.032, -0.414], [-4.904, -2.387, 0.416], [-0.475, 2.171, -2.924], [-0.107, -0.727, -4.457], [4.046, 1.369, -3.897], [3.569, 1.564, -0.609]]}

C[C@@H]1O[C@@H]1Cc1ccccc1:

Bonds of each atom but hydrogen, with their lengths:
C1: C2 2.831, H12 2.057, H13 2.061, H14 2.054
C2: C1 2.831, O3 2.714, C4 2.766, H15 2.051
O3: C2 2.714, C4 2.703
C4: C2 2.766, O3 2.703, C5 2.849, H16 2.051
C5: C4 2.849, C6 2.845, H17 2.056, H18 2.061
C6: C5 2.845, C7 2.635, C11 2.637
C7: C6 2.635, C8 2.630, H19 2.045
C8: C7 2.630, C9 2.626, H20 2.043
C9: C8 2.626, C10 2.628, H21 2.043
C10: C9 2.628, C11 2.626, H22 2.044
C11: C6 2.637, C10 2.626, H23 2.045

{"atoms": ["C", "C", "O", "C", "C", "C", "C", "C", "C", "C", "C", "H", "H", "H", "H", "H", "H", "H", "H", "H", "H", "H", "H"],
 "positions": [[-5.468, -0.134, 0.604], [-3.863, 0.32, 2.892], [-3.683, 2.877, 3.783], [-1.446, 1.665, 2.871], [-0.231, 2.735, 0.527], [1.535, 0.828, -0.631], [0.761, -0.672, -2.654], [2.356, -2.508, -3.654], [4.746, -2.876, -2.631], [5.537, -1.39, -0.613], [3.944, 0.45, 0.374], [-7.455, -0.138, 1.135], [-5.018, -1.968, -0.222], [-5.189, 1.324, -0.815], [-4.131, -1.033, 4.41], [-0.113, 1.183, 4.354], [-1.679, 3.299, -0.819], [0.807, 4.435, 1.058], [-1.099, -0.393, -3.456], [1.73, -3.646, -5.231], [5.986, -4.304, -3.403], [7.397, -1.661, 0.19], [4.576, 1.611, 1.935]]}